Calculated geometry (isolated molecules, Å, at the energy minimum)

24
C7H13NO3
H 0.691 -1.960 0.349
H -2.766 -0.112 -1.744
H 1.471 -1.450 1.845
C -3.225 0.357 -0.877
C 0.653 1.206 1.222
C -2.288 0.457 0.302
H 0.015 2.063 1.030
H 2.471 -1.690 -1.426
H -0.594 -0.305 2.160
O 1.594 1.090 0.159
C 2.065 -0.260 0.126
O 0.970 -0.464 -2.022
H 0.766 0.472 -1.933
C 1.037 -1.096 0.913
H 2.983 -0.037 -1.798
N -1.093 -0.167 0.159
H 1.172 1.340 2.178
H -0.823 -0.557 -0.730
H -3.561 1.357 -1.138
H 3.051 -0.313 0.599
O -2.591 1.047 1.327
C 2.199 -0.640 -1.335
H -4.097 -0.220 -0.578
C -0.099 -0.118 1.211
SMILES: CC(=O)N[C@@H]1CO[C@H](CO)C1